Calculated binding of pairs of molecules (gas phase, best geometry found, against the relaxed molecules far apart, ±0.1 kcal/mol)

pair: binding energy (kcal/mol)
- c1cnc[nH]1 with CC(C)(C)C: 3.0
- C=C(C)C(C)=S with Cl: 5.4
- CCO with Oc1ccccn1: 11.2
- Oc1ccc[nH]1 with CN: 11.3

16
C=C(C)C(C)=S and Cl, binding energy 5.4 kcal/mol
C 1.715 -0.911 -0.627
C 0.905 0.161 -0.585
C 1.262 1.427 -1.304
C -0.354 0.103 0.178
C -0.704 -1.170 0.895
S -1.346 1.404 0.239
H 2.640 -0.877 -1.185
H 1.482 -1.834 -0.119
H 2.207 1.305 -1.829
H 0.489 1.698 -2.022
H 1.348 2.259 -0.607
H 0.076 -1.425 1.613
H -0.779 -1.994 0.185
H -1.647 -1.071 1.421
Cl -4.133 0.221 2.229
H -3.162 0.704 1.517

21
CCO and Oc1ccccn1, binding energy 11.2 kcal/mol
C -2.122 2.023 -1.794
C -2.033 1.807 -0.299
O -2.082 0.424 0.035
H -2.105 3.086 -2.031
H -3.041 1.591 -2.186
H -1.278 1.551 -2.297
H -2.876 2.270 0.211
H -1.117 2.257 0.096
H -1.312 -0.007 -0.378
O -0.423 -0.358 2.058
C 0.567 -0.820 1.289
C 1.710 -1.327 1.923
C 2.734 -1.803 1.134
C 2.604 -1.765 -0.257
C 1.440 -1.248 -0.784
N 0.429 -0.779 -0.033
H -1.152 -0.041 1.481
H 1.756 -1.332 3.001
H 3.628 -2.201 1.591
H 3.385 -2.129 -0.907
H 1.288 -1.199 -1.854